# Conformers, computed (gas phase, atoms numbered as in the SMILES, hydrogens last, ±0.4 kJ/mol)

## O=C[C@@H]1C(=O)NC(=O)[C@@H]1c1ccc([N+](=O)[O-])cc1

conformer: shape, relative energy (kJ/mol)
1: O1-C2-C3-C4 161°; C7-C9-C10-C11 122°; C12-C13-N14-O15 2°, 0.00
2: O1-C2-C3-C4 26°; C7-C9-C10-C11 147°; C12-C13-N14-O15 -179°, 1.69
3: O1-C2-C3-C4 -154°; C7-C9-C10-C11 147°; C12-C13-N14-O15 177°, 2.13
4: O1-C2-C3-C4 -125°; C7-C9-C10-C11 -14°; C12-C13-N14-O15 1°, 3.25

## COc1ccc(CC(=O)/C=C(/O)C2CC2)cc1

1: C1-O2-C3-C4 180°; C5-C6-C7-C8 124°; C6-C7-C8-O9 118°; C7-C8-C10-C11 -178°; C10-C11-O12-H26 1°, 0.00
2: C1-O2-C3-C4 -179°; C5-C6-C7-C8 113°; C6-C7-C8-O9 107°; C7-C8-C10-C11 179°; C10-C11-O12-H26 179°, 10.27
3: C1-O2-C3-C4 -180°; C5-C6-C7-C8 -64°; C6-C7-C8-O9 106°; C7-C8-C10-C11 165°; C10-C11-O12-H26 179°, 12.97
4: C1-O2-C3-C4 1°; C5-C6-C7-C8 115°; C6-C7-C8-O9 106°; C7-C8-C10-C11 -172°; C10-C11-O12-H26 179°, 14.10

## COc1ccc(CC(=O)/C=C(\O)C2CC2)cc1

1: C1-O2-C3-C4 0°; C5-C6-C7-C8 101°; C6-C7-C8-O9 164°; C7-C8-C10-C11 -179°; C10-C11-O12-H26 0°; hydrogen bond O12-H···O9 1.60 Å, 0.00
2: C1-O2-C3-C4 -179°; C5-C6-C7-C8 81°; C6-C7-C8-O9 -169°; C7-C8-C10-C11 180°; C10-C11-O12-H26 0°; hydrogen bond O12-H···O9 1.60 Å, 0.02
3: C1-O2-C3-C4 0°; C5-C6-C7-C8 -77°; C6-C7-C8-O9 142°; C7-C8-C10-C11 -178°; C10-C11-O12-H26 0°; hydrogen bond O12-H···O9 1.62 Å, 0.64
4: C1-O2-C3-C4 180°; C5-C6-C7-C8 109°; C6-C7-C8-O9 111°; C7-C8-C10-C11 178°; C10-C11-O12-H26 0°; hydrogen bond O12-H···O9 1.63 Å, 0.79
5: C1-O2-C3-C4 180°; C5-C6-C7-C8 91°; C6-C7-C8-O9 17°; C7-C8-C10-C11 -178°; C10-C11-O12-H26 0°; hydrogen bond O12-H···O9 1.62 Å, 6.85

## C=CN(C)c1cncnc1[C@@H](C)N1CCCC[C@]1(C=C)C(F)F

1: C1-C2-N3-C4 -7°; C2-N3-C5-C6 42°; N9-C10-C11-C12 -100°; C10-C11-N13-C14 -82°; C17-C18-C19-C20 98°, 0.00
2: C1-C2-N3-C4 6°; C2-N3-C5-C6 -38°; N9-C10-C11-C12 -54°; C10-C11-N13-C14 -45°; C17-C18-C19-C20 -5°; C11 on N13 equatorial; C19 on C18 axial; C21 on C18 equatorial, 0.21
3: C1-C2-N3-C4 6°; C2-N3-C5-C6 -43°; N9-C10-C11-C12 -46°; C10-C11-N13-C14 -80°; C17-C18-C19-C20 -112°, 3.26
4: C1-C2-N3-C4 -8°; C2-N3-C5-C6 119°; N9-C10-C11-C12 -50°; C10-C11-N13-C14 -81°; C17-C18-C19-C20 -114°, 8.85
5: C1-C2-N3-C4 -10°; C2-N3-C5-C6 116°; N9-C10-C11-C12 -62°; C10-C11-N13-C14 -167°; C17-C18-C19-C20 -99°; C11 on N13 equatorial; C19 on C18 equatorial; C21 on C18 axial, 9.07